Geometry and vibrations, computed (isolated molecules, Å, at the energy minimum)

O=C(CN1C[C@@H](Cl)Cc2oc3c(c21)CCCS3)c1cnsc1, C15H15ClN2O2S2:

37
O=C(CN1C[C@@H](Cl)Cc2oc3c(c21)CCCS3)c1cnsc1
C -2.168 1.532 -0.401
H -1.252 -1.117 1.120
C 1.241 -2.879 0.271
C 2.281 1.338 -1.080
N 1.564 -4.489 1.926
H 2.678 -0.457 0.739
N 1.363 0.952 -0.008
H -4.950 -0.145 1.071
C -2.941 -0.013 1.878
H 3.299 1.256 -0.701
H 0.370 3.987 -2.208
C 1.188 -1.531 -0.343
S -3.899 1.472 -0.260
C -3.925 -0.055 0.716
H 2.173 0.692 -1.957
C 0.643 2.933 -2.152
H -3.104 0.907 2.440
H 0.615 -4.096 -1.451
O 0.825 -1.374 -1.489
C 0.924 -4.027 -0.421
C 2.012 2.779 -1.499
Cl 3.297 3.288 -2.632
H 1.106 -0.456 1.501
C -1.208 0.855 0.289
C -1.485 -0.089 1.419
H 1.895 -2.505 2.370
H -3.712 -0.895 0.053
H -0.842 0.143 2.271
C -0.287 2.171 -1.286
C 1.600 -3.211 1.606
C 0.031 1.277 -0.319
C 1.607 -0.357 0.537
O -1.646 2.344 -1.353
S 1.091 -5.352 0.607
H 2.093 3.431 -0.632
H 0.671 2.540 -3.171
H -3.147 -0.849 2.548

Harmonic vibrations (cm^-1): 15, 27, 35, 48, 71, 98, 111, 118, 152, 164, 186, 193, 246, 256, 274, 280, 289, 317, 332, 376, 412, 432, 448, 459, 474, 492, 501, 544, 589, 624, 629, 641, 668, 683, 690, 717, 780, 798, 808, 837, 856, 864, 875, 906, 911, 918, 923, 925, 956, 969, 1037, 1043, 1059, 1069, 1076, 1122, 1138, 1161, 1172, 1186, 1189, 1209, 1220, 1237, 1255, 1261, 1274, 1285, 1308, 1318, 1326, 1334, 1351, 1380, 1383, 1389, 1391, 1411, 1416, 1460, 1471, 1482, 1485, 1498, 1502, 1512, 1549, 1593, 1691, 1751, 3004, 3016, 3037, 3040, 3042, 3054, 3056, 3088, 3092, 3095, 3095, 3112, 3120, 3201, 3249
Zero-point energy: 7.700 eV
Entropy at 298.15 K (vibrations below 60 cm^-1 counted as 60): 604.7 J/(mol K)
Rotational constants (GHz): 0.248, 0.162, 0.106

COc1cc(S[C@@]2(N(C)C)CCCCN2)c(C(C)=O)cc1C=O, C17H24N2O3S:

47
COc1cc(S[C@@]2(N(C)C)CCCCN2)c(C(C)=O)cc1C=O
H 0.215 3.067 0.364
H -3.245 1.309 1.221
H -3.136 -1.277 1.443
O 1.713 -4.015 -0.648
C 2.993 -2.839 -2.821
H -2.174 -2.471 0.561
C 1.052 -4.654 0.431
H -0.005 -4.385 0.456
H -2.430 0.169 -1.848
C -2.237 1.335 1.647
H -0.949 2.785 2.585
C -1.308 0.761 0.572
C -2.142 -1.486 1.026
H 2.620 2.008 1.159
C -1.793 3.642 0.807
H -0.542 1.309 -1.212
H -2.970 -1.437 -1.350
C -0.764 3.043 -0.132
C 2.119 1.616 -0.890
C 1.154 -1.879 0.344
C -1.899 2.767 2.046
H -2.231 0.680 2.518
H 1.153 -5.718 0.250
S 0.359 0.437 1.523
O 1.706 2.214 -1.863
H 2.945 -0.200 -2.623
H -3.705 0.005 -0.633
H -2.760 3.694 0.301
C 1.225 -0.485 0.287
C 2.960 2.283 0.163
H -2.662 3.141 2.730
C 1.904 0.135 -0.770
C 2.446 -0.657 -1.779
H -1.424 -1.506 1.843
H 1.518 -4.398 1.383
O 3.566 -2.337 -3.764
C 1.738 -2.660 -0.647
H 2.901 -3.930 -2.732
C -2.765 -0.424 -1.006
H 0.618 -2.329 1.162
H 3.986 1.928 0.051
N -1.735 -0.514 0.024
N -1.149 1.685 -0.493
H -0.679 3.612 -1.055
H 2.931 3.361 0.029
C 2.383 -2.044 -1.732
H -1.499 4.658 1.073

Harmonic vibrations (cm^-1): 19, 31, 49, 66, 85, 90, 108, 114, 119, 124, 138, 145, 153, 162, 192, 204, 210, 234, 257, 272, 282, 288, 293, 307, 338, 346, 366, 384, 392, 408, 447, 454, 467, 474, 498, 502, 559, 582, 592, 597, 622, 670, 686, 703, 745, 775, 808, 835, 855, 871, 876, 923, 934, 942, 954, 959, 1009, 1015, 1023, 1042, 1071, 1079, 1082, 1104, 1123, 1126, 1128, 1139, 1175, 1178, 1182, 1184, 1207, 1214, 1234, 1258, 1274, 1291, 1296, 1304, 1312, 1313, 1325, 1369, 1377, 1386, 1394, 1411, 1420, 1427, 1439, 1467, 1469, 1475, 1478, 1484, 1488, 1493, 1495, 1498, 1506, 1507, 1509, 1512, 1514, 1519, 1527, 1597, 1639, 1739, 1746, 2966, 2972, 2988, 3010, 3028, 3028, 3034, 3039, 3042, 3071, 3082, 3088, 3094, 3100, 3103, 3109, 3122, 3132, 3162, 3164, 3171, 3192, 3235, 3516
Zero-point energy: 10.695 eV
Entropy at 298.15 K (vibrations below 60 cm^-1 counted as 60): 676.1 J/(mol K)
Rotational constants (GHz): 0.373, 0.187, 0.150